Conformers, calculated (isolated molecules, atoms numbered as in the SMILES, hydrogens last, ±0.4 kJ/mol):

N#CC/C(CCF)=N/O:

conformer: shape | energy above the lowest (kJ/mol)
- 1: C2-C3-C4-C5 -60°; C3-C4-C5-C6 -96°; C4-C5-C6-F7 60°; C4-N8-O9-H16 178° | 0.00
- 2: C2-C3-C4-C5 -60°; C3-C4-C5-C6 -24°; C4-C5-C6-F7 -59°; C4-N8-O9-H16 -178° | 3.86
- 3: C2-C3-C4-C5 57°; C3-C4-C5-C6 -103°; C4-C5-C6-F7 -178°; C4-N8-O9-H16 179° | 5.17
- 4: C2-C3-C4-C5 178°; C3-C4-C5-C6 -96°; C4-C5-C6-F7 62°; C4-N8-O9-H16 178° | 6.41
- 5: C2-C3-C4-C5 60°; C3-C4-C5-C6 98°; C4-C5-C6-F7 -178°; C4-N8-O9-H16 -178° | 7.61

N#CC/C(C[N+](=O)[O-])=N\O:

- 1: C2-C3-C4-C5 14°; C3-C4-C5-N6 69°; C4-C5-N6-O7 -6°; C4-N9-O10-H15 179° | 0.00
- 2: C2-C3-C4-C5 -108°; C3-C4-C5-N6 62°; C4-C5-N6-O7 -73°; C4-N9-O10-H15 -178° | 12.18

N#CC/C(Cc1ccc([N+](=O)[O-])cc1)=N\O:

- 1: C2-C3-C4-C5 -26°; C3-C4-C5-C6 -66°; C4-C5-C6-C7 114°; C8-C9-N10-O11 1°; C4-N15-O16-H25 -177° | 0.00
- 2: C2-C3-C4-C5 -102°; C3-C4-C5-C6 59°; C4-C5-C6-C7 -116°; C8-C9-N10-O11 -178°; C4-N15-O16-H25 -179° | 7.82

N#CC/C(Cc1ccncc1)=N\O:

- 1: C2-C3-C4-C5 -31°; C3-C4-C5-C6 -64°; C4-C5-C6-C7 111°; C4-N12-O13-H22 -178° | 0.00
- 2: C2-C3-C4-C5 -27°; C3-C4-C5-C6 -64°; C4-C5-C6-C7 -60°; C4-N12-O13-H22 -177° | 0.15
- 3: C2-C3-C4-C5 110°; C3-C4-C5-C6 -58°; C4-C5-C6-C7 131°; C4-N12-O13-H22 178° | 7.46